## Computed isomers of C7H10FNOS (isolated molecules, 298.15 K, machine-learned potential, ±0.02 eV)

| isomer | relative enthalpy (eV) |
| --- | --- |
| C=C[C@@H](S/C=C/CF)C(N)=O | 0.000 |
| C=C[C@@H](NC(C)=O)S/C=C\F | 0.076 |